## Vibrations, calculated (gas phase, harmonic)

### O=C(Nc1ccccn1)[C@@H](c1ccns1)C1(C(F)(F)F)CCC1, C15H14F3N3OS

Vibrational wavenumbers, cm⁻¹: 18, 26, 36, 47, 67, 74, 92, 105, 132, 143, 181, 183, 226, 233, 257, 279, 291, 305, 335, 365, 368, 416, 447, 521, 523, 552, 579, 588, 592, 614, 628, 635, 664, 691, 736, 739, 758, 771, 775, 794, 804, 825, 833, 839, 859, 879, 903, 910, 923, 960, 973, 985, 994, 1012, 1017, 1064, 1069, 1075, 1087, 1120, 1125, 1158, 1167, 1176, 1196, 1211, 1225, 1229, 1238, 1250, 1268, 1269, 1281, 1291, 1304, 1307, 1323, 1342, 1384, 1392, 1455, 1473, 1481, 1488, 1495, 1514, 1555, 1565, 1630, 1646, 1744, 3062, 3085, 3091, 3098, 3137, 3151, 3162, 3182, 3197, 3201, 3218, 3221, 3257, 3614
Zero-point energy: 7.549 eV
Entropy at 298.15 K (vibrations below 60 cm^-1 counted as 60): 612.3 J/(mol K)
Rotational constants (GHz): 0.336, 0.183, 0.139

### O=C(Nc1ccccn1)[C@@]1(CCc2ncccn2)CCSC1, C16H18N4OS

Vibrational wavenumbers, cm⁻¹: 21, 34, 44, 54, 76, 97, 101, 117, 147, 164, 170, 212, 238, 258, 288, 328, 362, 378, 394, 407, 416, 421, 472, 518, 536, 541, 599, 607, 619, 641, 642, 698, 702, 754, 759, 775, 792, 795, 807, 814, 830, 863, 886, 909, 918, 936, 953, 971, 984, 995, 1001, 1006, 1008, 1012, 1015, 1036, 1066, 1070, 1094, 1096, 1116, 1120, 1136, 1147, 1165, 1186, 1198, 1212, 1238, 1249, 1266, 1274, 1293, 1304, 1312, 1318, 1327, 1334, 1364, 1379, 1393, 1464, 1470, 1471, 1476, 1485, 1494, 1495, 1501, 1512, 1571, 1612, 1623, 1628, 1643, 1729, 3040, 3046, 3058, 3067, 3069, 3102, 3108, 3119, 3124, 3131, 3170, 3175, 3176, 3191, 3215, 3218, 3258, 3505
Zero-point energy: 8.848 eV
Entropy at 298.15 K (vibrations below 60 cm^-1 counted as 60): 589.2 J/(mol K)
Rotational constants (GHz): 0.326, 0.278, 0.178

### O=C(Nc1ccccn1)[C@@]12CC[C@@H]1CCCO2, C13H16N2O2

Vibrational wavenumbers, cm⁻¹: 29, 43, 73, 92, 121, 162, 194, 223, 240, 270, 318, 356, 368, 403, 417, 449, 492, 532, 541, 604, 619, 632, 684, 710, 744, 759, 794, 798, 829, 852, 872, 891, 910, 915, 934, 952, 970, 984, 1006, 1016, 1017, 1054, 1067, 1079, 1095, 1111, 1121, 1138, 1166, 1168, 1178, 1220, 1228, 1239, 1260, 1270, 1277, 1288, 1304, 1310, 1330, 1339, 1369, 1379, 1402, 1414, 1471, 1474, 1482, 1492, 1494, 1503, 1512, 1561, 1627, 1644, 1743, 2991, 3027, 3046, 3075, 3076, 3080, 3095, 3096, 3114, 3133, 3150, 3177, 3194, 3217, 3254, 3587
Zero-point energy: 7.559 eV
Entropy at 298.15 K (vibrations below 60 cm^-1 counted as 60): 495.1 J/(mol K)
Rotational constants (GHz): 1.164, 0.256, 0.238

### O=C(Nc1ccccn1)[C@@H]1CC[C@H](F)CC[C@H](O)C1, C14H19FN2O2

Vibrational wavenumbers, cm⁻¹: 10, 38, 47, 68, 82, 131, 148, 161, 178, 210, 236, 258, 267, 288, 310, 335, 358, 363, 407, 415, 417, 449, 495, 531, 550, 596, 620, 622, 632, 750, 759, 762, 795, 815, 827, 833, 858, 872, 911, 920, 956, 979, 984, 998, 1010, 1017, 1032, 1040, 1060, 1068, 1091, 1115, 1120, 1133, 1137, 1138, 1166, 1177, 1190, 1223, 1252, 1270, 1274, 1278, 1303, 1308, 1322, 1335, 1346, 1358, 1362, 1371, 1390, 1396, 1410, 1417, 1430, 1448, 1471, 1490, 1491, 1493, 1493, 1500, 1519, 1557, 1629, 1645, 1750, 3011, 3013, 3019, 3038, 3046, 3049, 3058, 3062, 3075, 3096, 3098, 3099, 3109, 3179, 3196, 3218, 3257, 3623, 3830
Zero-point energy: 8.762 eV
Entropy at 298.15 K (vibrations below 60 cm^-1 counted as 60): 557.6 J/(mol K)
Rotational constants (GHz): 0.802, 0.157, 0.144

### O=C(Nc1ccccn1)[C@@H]1CC[C@H]2CCC[C@H]2C1, C15H20N2O

Vibrational wavenumbers, cm⁻¹: 8, 39, 46, 66, 84, 142, 158, 172, 208, 242, 257, 297, 326, 351, 363, 416, 434, 478, 529, 592, 598, 613, 624, 634, 671, 750, 759, 778, 792, 795, 811, 828, 851, 870, 908, 910, 911, 928, 950, 984, 992, 1004, 1013, 1017, 1034, 1046, 1065, 1067, 1071, 1086, 1107, 1120, 1134, 1156, 1165, 1190, 1217, 1228, 1235, 1259, 1271, 1283, 1296, 1305, 1308, 1312, 1328, 1330, 1339, 1348, 1351, 1368, 1372, 1397, 1408, 1417, 1470, 1489, 1491, 1493, 1494, 1502, 1506, 1523, 1556, 1629, 1645, 1752, 3014, 3017, 3023, 3028, 3036, 3040, 3048, 3050, 3066, 3072, 3072, 3084, 3090, 3094, 3114, 3179, 3195, 3217, 3255, 3622
Zero-point energy: 9.030 eV
Entropy at 298.15 K (vibrations below 60 cm^-1 counted as 60): 525.1 J/(mol K)
Rotational constants (GHz): 1.320, 0.169, 0.159

### O=C(Nc1ccccn1)[C@@H]1CC[C@@H]2CNCN[C@@H]2C1, C14H20N4O

Vibrational wavenumbers, cm⁻¹: 7, 37, 47, 63, 86, 122, 161, 180, 193, 199, 253, 297, 313, 337, 360, 389, 416, 422, 466, 486, 529, 564, 586, 615, 625, 634, 671, 738, 758, 760, 776, 794, 803, 834, 855, 868, 894, 910, 921, 941, 970, 983, 990, 1005, 1015, 1016, 1029, 1041, 1067, 1076, 1097, 1113, 1119, 1134, 1153, 1163, 1166, 1177, 1189, 1196, 1249, 1266, 1269, 1282, 1304, 1307, 1317, 1324, 1328, 1334, 1344, 1364, 1368, 1375, 1388, 1405, 1417, 1421, 1470, 1476, 1487, 1491, 1494, 1496, 1500, 1512, 1514, 1556, 1629, 1645, 1754, 2925, 2956, 3006, 3025, 3030, 3036, 3046, 3052, 3077, 3080, 3096, 3098, 3102, 3178, 3194, 3217, 3256, 3508, 3516, 3617
Zero-point energy: 9.219 eV
Entropy at 298.15 K (vibrations below 60 cm^-1 counted as 60): 538.6 J/(mol K)
Rotational constants (GHz): 1.442, 0.138, 0.132